# Reaction enthalpies from bond strengths (computed, isolated molecules, 298.15 K, bond dissociation enthalpies in kcal/mol, ±0.5 kcal/mol)

CSc1csnn1 + CCl (chloromethane) -> C (methane) + CSc1nnsc1Cl; broken H-C in CSc1csnn1 119.5, C-Cl in CCl (chloromethane) 83.6; formed H-C in C (methane) 104.7, C-Cl in CSc1nnsc1Cl 97.9; ΔH 203.1 - 202.6 = 0.5 kcal/mol

CC(C)(Br)CCN + O (water) -> CC(C)(Br)CO + CN (methylamine); broken C-C in CC(C)(Br)CCN 79.5, O-H in O (water) 118.6; formed C-O in CC(C)(Br)CO 93.8, C-H in CN (methylamine) 92.7; ΔH 198.1 - 186.5 = 11.6 kcal/mol

SC1CCCC1 (mercaptocyclopentane) + F (hydrogen fluoride) -> FC1CCCC1S + [H][H] (hydrogen); broken C-H in SC1CCCC1 (mercaptocyclopentane) 96.0, F-H in F (hydrogen fluoride) 136.3; formed C-F in FC1CCCC1S 112.1, H-H in [H][H] (hydrogen) 104.1; ΔH 232.3 - 216.2 = 16.1 kcal/mol

C=C(O)C=COC(C)=O + OO (hydrogen peroxide) -> CC(=O)OC=CO + C=C(O)O; broken C-C in C=C(O)C=COC(C)=O 118.2, O-O in OO (hydrogen peroxide) 50.1; formed C-O in CC(=O)OC=CO 111.0, C-O in C=C(O)O 112.8; ΔH 168.3 - 223.8 = -55.5 kcal/mol

CCCCOC(C)=O + CCl (chloromethane) -> CC(=O)OCCC(C)C + Cl (hydrogen chloride); broken C-H in CCCCOC(C)=O 99.0, C-Cl in CCl (chloromethane) 83.6; formed C-C in CC(=O)OCCC(C)C 88.4, H-Cl in Cl (hydrogen chloride) 103.0; ΔH 182.6 - 191.4 = -8.8 kcal/mol

COC1CCOCN1 + N (ammonia) -> CON + C1CNCOC1; broken O-C in COC1CCOCN1 87.0, N-H in N (ammonia) 107.2; formed O-N in CON 55.3, C-H in C1CNCOC1 95.1; ΔH 194.2 - 150.4 = 43.8 kcal/mol

CC1CCN(Br)CC1 + N (ammonia) -> NC1CCN(Br)CC1 + C (methane); broken C-C in CC1CCN(Br)CC1 89.8, N-H in N (ammonia) 107.2; formed C-N in NC1CCN(Br)CC1 86.7, C-H in C (methane) 104.7; ΔH 197.0 - 191.4 = 5.6 kcal/mol